**Computed conformers of COC(=O)[C@H](CO)Cc1ccc(C(F)(F)F)cc1 (isolated molecules, atoms numbered as in the SMILES, hydrogens last, ±0.004 eV)**

conformer: shape | energy above the lowest (eV)
1: C1-O2-C3-O4 1°; O2-C3-C5-C6 -158°; C3-C5-C6-O7 -67°; C5-C6-O7-H25 63°; C3-C5-C8-C9 -176°; hydrogen bond O7-H···O4 2.12 Å | 0.000
2: C1-O2-C3-O4 0°; O2-C3-C5-C6 -177°; C3-C5-C6-O7 61°; C5-C6-O7-H25 -69°; C3-C5-C8-C9 59°; hydrogen bond O7-H···O4 2.16 Å | 0.053
3: C1-O2-C3-O4 3°; O2-C3-C5-C6 -145°; C3-C5-C6-O7 55°; C5-C6-O7-H25 -76°; C3-C5-C8-C9 -57° | 0.072
4: C1-O2-C3-O4 1°; O2-C3-C5-C6 -178°; C3-C5-C6-O7 178°; C5-C6-O7-H25 -174°; C3-C5-C8-C9 64° | 0.104
5: C1-O2-C3-O4 0°; O2-C3-C5-C6 -18°; C3-C5-C6-O7 71°; C5-C6-O7-H25 -66°; C3-C5-C8-C9 71° | 0.110